**Tautomeric equilibria, calculated (gas phase, 298.15 K, from a machine-learned potential, ±0.2 kcal/mol)**

| tautomer A | tautomer B | ΔH (A to B) (kcal/mol) | ΔG (A to B) (kcal/mol) |
| --- | --- | --- | --- |
| OC=C(F)F | O=CC(F)F | -12.2 | -12.7 |
| O=CC=C(O)O | O=CCC(=O)O | -3.7 | -5.6 |
| O=C(O)C=CO | O=CCC(=O)O | 3.9 | 2.2 |
| OC=CF | O=CCF | -6.5 | -7.1 |
| C=CC=CS | C=CCC=S | 5.9 | 5.6 |
| C=C(O)C=S | CC(=O)C=S | -2.0 | -3.3 |
| C=CS | CC=S | -1.2 | -1.3 |
| CC=CS | CCC=S | 1.2 | 1.2 |